Enthalpies of isomers (calculated, isolated molecules, 298.15 K)

**C9H10N2O (±0.9 kJ/mol)**

| isomer | ΔH relative to the lowest isomer listed (kJ/mol) |
| --- | --- |
| C=C[C@H](C#N)OC/C=C/CC#N | 0.0 |
| C=C[C@H](C#N)OC/C=C\CC#N | 3.9 |

**C4H12NO5P (±2 kJ/mol)**

| isomer | ΔH relative to the lowest isomer listed (kJ/mol) |
| --- | --- |
| CN(C)[C@H](O)COP(=O)(O)O | 0.0 |
| CN(C)[C@H](CO)OP(=O)(O)O | 18.1 |

**C18H22N2O (±1.3 kJ/mol)**

| isomer | ΔH relative to the lowest isomer listed (kJ/mol) |
| --- | --- |
| O[C@H](c1cccnc1)[C@H]1CCC[C@@H]1CNc1ccccc1 | 0.0 |
| O[C@H](c1cccnc1)[C@@H]1CCC[C@H]1CNc1ccccc1 | 0.6 |
| O[C@H](c1cccnc1)[C@H]1CCC[C@H]1CNc1ccccc1 | 9.8 |
| O[C@H](c1cccnc1)[C@@H]1CCC[C@@H]1CNc1ccccc1 | 15.2 |